# Isomers, calculated (gas phase, 298.15 K)

## C11H18FN3O6 (±0.3 kcal/mol)

isomer	enthalpy above the lowest of these (kcal/mol)
CN[C@]1(NC(=O)[C@H]2OCC[C@@H]2F)COC[C@@H]([N+](=O)[O-])CO1	0.0
CN[C@]1(NC(=O)[C@H]2OCC[C@@H]2F)COC[C@H]([N+](=O)[O-])CO1	0.8
CN[C@]1(NC(=O)[C@H]2OCC[C@H]2F)COC[C@H]([N+](=O)[O-])CO1	1.1
CN[C@]1(NC(=O)[C@H]2OCC[C@H]2F)COC[C@@H]([N+](=O)[O-])CO1	4.2

## C8H12O2 (±0.5 kcal/mol)

isomer	enthalpy above the lowest of these (kcal/mol)
CC/C=C/C=C/CC(=O)O	0.0
CC(=O)OC/C=C/C1CC1	18.5
COC(=O)/C=C/CC1CC1	20.2
CC(=O)CC/C=C/[C@H]1CO1	34.4
OCC/C=C/C=C/[C@H]1CO1	47.5

## C15H24N6O2S (±0.3 kcal/mol)

isomer	enthalpy above the lowest of these (kcal/mol)
CO[C@]12CC[C@H]1[C@@H]1[C@H](NCC[C@H]1N)[C@@]2(N)C(=O)Nc1ncc(S)[nH]1	0.0
CO[C@]12CC[C@H]1[C@H]1[C@H](N)CCN[C@H]1[C@@]2(N)C(=O)Nc1ncc(S)[nH]1	5.1
CO[C@]12CC[C@H]1[C@@H]1[C@H](N)CCN[C@H]1[C@]2(N)C(=O)Nc1ncc(S)[nH]1	5.1
CO[C@]12CC[C@H]1[C@H]1[C@H](NCC[C@H]1N)[C@]2(N)C(=O)Nc1ncc(S)[nH]1	5.7

## C5H9ClO3S2 (±0.2 kcal/mol)

isomer	enthalpy above the lowest of these (kcal/mol)
CS(=O)(=O)[C@H]1CCS[C@H](Cl)O1	0.0
CS(=O)(=O)[C@H]1CCS[C@@H](Cl)O1	3.2

## C6H6N2O2S (±0.2 kcal/mol)

isomer	enthalpy above the lowest of these (kcal/mol)
O=[N+]([O-])[C@H]1N[C@@H]1c1cccs1	0.0
O=[N+]([O-])[C@H]1N[C@H]1c1cccs1	3.0

## C9H13NO (±0.2 kcal/mol)

isomer	enthalpy above the lowest of these (kcal/mol)
C#C/C=C/OCC(=C)N(C)C	0.0
C#C/C=C\OCC(=C)N(C)C	0.2

## C6H15O3P (±0.5 kcal/mol)

isomer	enthalpy above the lowest of these (kcal/mol)
CO[C@](O)(CO)CP(C)C	0.0
CO[C@H](O)[C@H](O)CP(C)C	0.9
COC[C@](O)(OC)P(C)C	18.1

## C7H12BNO4 (±0.2 kcal/mol)

isomer	enthalpy above the lowest of these (kcal/mol)
C=C[C@H](N/C=C\OC(C)=O)B(O)O	0.0
C=C[C@H](N/C=C/OC(C)=O)B(O)O	2.4